Electron affinities of radicals (calculated, gas phase, 298.15 K, from a machine-learned potential, ±3 kJ/mol)

radical: anion; electron affinity (kJ/mol)
CC(Cc1ccc(C#N)cc1)OC(=O)[CH]C(N)=O: CC(Cc1ccc(C#N)cc1)OC(=O)[CH-]C(N)=O; 293.5
CC(Cc1ccc(C#N)cc1)OC(=O)CC([NH])=O: CC(Cc1ccc(C#N)cc1)OC(=O)CC([NH-])=O; 335.8